Bond dissociation enthalpies (calculated, gas phase, 298.15 K, machine-learned potential, ±2 kJ/mol)

**Cc1cc(C(C)(C)C)nc(C(F)(F)F)c1**

bond: radicals formed | bond dissociation enthalpy (kJ/mol)
- C-C: [CH3] + CC(C)(C)c1c[c]cc(C(F)(F)F)n1 | 435.3
- C-C: Cc1c[c]nc(C(F)(F)F)c1 + C[C](C)C | 407.7
- C-C: C[C](C)c1cc(C)cc(C(F)(F)F)n1 + [CH3] | 318.0
- C-C: Cc1c[c]nc(C(C)(C)C)c1 + F[C](F)F | 437.1
- C-F: Cc1cc([C](F)F)nc(C(C)(C)C)c1 + [F] | 500.7
- C-H: [CH2]c1cc(C(C)(C)C)nc(C(F)(F)F)c1 + [H] | 380.1
- C-H: Cc1[c]c(C(C)(C)C)nc(C(F)(F)F)c1 + [H] | 469.8
- C-H: [CH2]C(C)(C)c1cc(C)cc(C(F)(F)F)n1 + [H] | 428.0
- C-H: Cc1[c]c(C(F)(F)F)nc(C(C)(C)C)c1 + [H] | 479.7

**CCC(=O)c1ccccc1**

- C-C: [CH3] + [CH2]C(=O)c1ccccc1 | 354.7
- C-C: [CH2]C + O=[C]c1ccccc1 | 351.5
- C-C: CC[C]=O + [c]1ccccc1 | 409.1
- C-H: [CH2]CC(=O)c1ccccc1 + [H] | 425.7
- C-H: C[CH]C(=O)c1ccccc1 + [H] | 383.2
- C-H: CCC(=O)c1[c]cccc1 + [H] | 467.1
- C-H: CCC(=O)c1c[c]ccc1 + [H] | 471.5
- C-H: CCC(=O)c1cc[c]cc1 + [H] | 472.0

**CCC1CCC(CO)C1**

- C-C: [CH3] + [CH2]C1CCC(CO)C1 | 374.0
- C-C: [CH2]C + OCC1C[CH]CC1 | 357.2
- C-C: CCC1C[CH]CC1 + [CH2]O | 347.4
- C-O: [CH2]C1CCC(CC)C1 + [OH] | 393.7
- C-H: [CH2]CC1CCC(CO)C1 + [H] | 423.6
- C-H: C[CH]C1CCC(CO)C1 + [H] | 412.7
- C-H: CC[C]1CCC(CO)C1 + [H] | 398.0
- C-H: CCC1[CH]CC(CO)C1 + [H] | 404.1
- C-H: CCC1C[CH]C(CO)C1 + [H] | 401.2
- C-H: CCC1CC[C](CO)C1 + [H] | 399.0
- C-H: CCC1CCC([CH]O)C1 + [H] | 398.2
- O-H: CCC1CCC(C[O])C1 + [H] | 437.8
- C-H: CCC1[CH]C(CO)CC1 + [H] | 404.9

**O=CC1C=C1**

- C-C: [CH]=O + [CH]1C=C1 | 366.3
- C-H: O=[C]C1C=C1 + [H] | 376.9
- C-H: O=C[C]1C=C1 + [H] | 388.0
- C-H: O=CC1[C]=C1 + [H] | 460.5

**C=CCS(=O)(=O)NCOC(C)=O**

- C-C: [CH]=C + [CH2]S(=O)(=O)NCOC(C)=O | 427.6
- C-S: [CH2]C=C + CC(=O)OCN[S](=O)=O | 250.7
- N-S: C=CC[S](=O)=O + CC(=O)OC[NH] | 320.6
- C-N: C=CCS([NH])(=O)=O + [CH2]OC(C)=O | 385.2
- C-O: [CH2]NS(=O)(=O)CC=C + CC([O])=O | 364.1
- C-O: C=CCS(=O)(=O)NC[O] + C[C]=O | 413.6
- C-C: C=CCS(=O)(=O)NCO[C]=O + [CH3] | 396.8
- C-H: [CH]=CCS(=O)(=O)NCOC(C)=O + [H] | 468.5
- C-H: C=[C]CS(=O)(=O)NCOC(C)=O + [H] | 462.6
- C-H: C=C[CH]S(=O)(=O)NCOC(C)=O + [H] | 361.0
- N-H: C=CCS(=O)(=O)[N]COC(C)=O + [H] | 443.7
- C-H: C=CCS(=O)(=O)N[CH]OC(C)=O + [H] | 412.6
- C-H: [CH2]C(=O)OCNS(=O)(=O)CC=C + [H] | 416.8

**N#Cc1ccc(CC(C=O)C(=O)O)cc1**

- C-C: [C]#N + O=CC(Cc1cc[c]cc1)C(=O)O | 561.4
- C-C: N#Cc1cc[c]cc1 + [CH2]C(C=O)C(=O)O | 438.3
- C-C: [CH2]c1ccc(C#N)cc1 + O=C[CH]C(=O)O | 283.0
- C-C: N#Cc1ccc(C[CH]C(=O)O)cc1 + [CH]=O | 313.4
- C-C: N#Cc1ccc(C[CH]C=O)cc1 + O=[C]O | 338.1
- C-O: N#Cc1ccc(CC([C]=O)C=O)cc1 + [OH] | 459.7
- C-H: N#Cc1[c]cc(CC(C=O)C(=O)O)cc1 + [H] | 478.9
- C-H: N#Cc1c[c]c(CC(C=O)C(=O)O)cc1 + [H] | 474.1
- C-H: N#Cc1ccc([CH]C(C=O)C(=O)O)cc1 + [H] | 376.9
- C-H: N#Cc1ccc(C[C](C=O)C(=O)O)cc1 + [H] | 362.1
- C-H: N#Cc1ccc(CC([C]=O)C(=O)O)cc1 + [H] | 377.5
- O-H: N#Cc1ccc(CC(C=O)C([O])=O)cc1 + [H] | 465.6

**C#CC1CC(N(C)C)CO1**

- C-C: [C]#C + CN(C)C1C[CH]OC1 | 492.0
- C-N: C#CC1C[CH]CO1 + C[N]C | 324.8
- C-N: C#CC1CC([N]C)CO1 + [CH3] | 327.3
- C-H: [C]#CC1CC(N(C)C)CO1 + [H] | 555.2
- C-H: C#C[C]1CC(N(C)C)CO1 + [H] | 343.2
- C-H: C#CC1[CH]C(N(C)C)CO1 + [H] | 417.2
- C-H: C#CC1C[C](N(C)C)CO1 + [H] | 382.7
- C-H: C#CC1CC(N([CH2])C)CO1 + [H] | 385.6
- C-H: C#CC1CC(N(C)C)[CH]O1 + [H] | 398.1